**Bonds broken and formed (calculated, gas phase, 298.15 K, bond dissociation enthalpies in kcal/mol, machine-learned potential, ±0.5 kcal/mol)**

C#CC1CCOC1 + hydrogen peroxide, OO → hydroxyacetylene, C#CO + OC1CCOC1; broken C-C in C#CC1CCOC1 122.5, O-O in hydrogen peroxide, OO 50.1; formed C-O in hydroxyacetylene, C#CO 122.4, C-O in OC1CCOC1 94.4; ΔH 172.6 - 216.8 = -44.2 kcal/mol